Calculated positions (pm), relaxed positions (pm), forces (nN, ±0.014) and work on the way back, half of force times distance (zJ), distorted molecules. Atoms in the order of the SMILES, hydrogens last

**CC(=O)N[C@H](NCN)C(=O)O**

atom,x (pm),y (pm),z (pm),x0 (pm),y0 (pm),z0 (pm),Fx (nN),Fy (nN),Fz (nN),work (zJ)
C1,-134.6,-197.4,-251.4,-147.9,-198.3,-253.7,-9.576,-3.949,-2.759,69
C2,-119.9,-116.7,-132.9,-120.9,-113.2,-132.3,-9.700,3.006,5.569,12
O3,-210.0,-68.9,-49.8,-208.7,-71.0,-58.9,3.672,-3.093,-5.105,29
N4,1.1,-87.7,-114.3,10.2,-84.6,-109.4,7.377,5.865,7.764,62
C5,53.5,-16.8,23.5,48.5,-21.1,12.9,3.192,3.150,-17.251,77
N6,15.1,121.3,15.7,20.5,122.8,10.0,0.937,1.337,-5.809,20
C7,-41.8,172.4,129.3,-43.5,171.0,130.3,-1.512,1.689,5.476,3
N8,60.8,179.6,240.2,58.4,182.5,235.0,-6.974,-7.468,2.443,-9
C9,206.2,-46.7,24.0,197.7,-48.1,34.8,-29.491,28.045,25.543,244
O10,269.5,-112.3,-20.3,261.4,-118.3,-39.7,27.391,-29.457,-23.978,210
O11,239.3,8.0,143.0,250.0,8.1,142.3,6.640,-1.600,-0.363,36
H12,-252.6,-217.5,-282.6,-254.8,-201.0,-271.7,4.581,1.695,1.374,16
H13,-107.9,-299.8,-239.5,-111.8,-299.6,-236.3,1.162,-1.228,0.999,-1
H14,-86.1,-164.4,-337.6,-96.5,-158.9,-341.1,1.347,1.507,-1.850,0
H15,71.3,-140.1,-153.3,84.4,-132.0,-158.9,3.003,-2.117,-2.285,17
H16,1.3,-58.1,89.2,-6.7,-66.5,96.4,-5.988,-6.528,9.872,87
H17,-47.4,138.6,-67.2,-38.5,141.0,-69.9,1.874,-0.694,2.109,5
H18,-103.6,262.3,119.2,-91.2,266.2,107.0,1.793,1.103,-1.296,21
H19,-121.4,115.6,164.9,-120.4,101.7,166.4,-1.988,-3.356,1.592,24
H20,104.1,257.5,222.6,110.7,268.5,223.1,5.633,8.727,-1.164,66
H21,21.5,184.1,338.7,16.1,184.5,326.8,0.560,-0.105,-3.199,18
H22,175.5,57.4,186.0,183.0,66.2,186.9,-3.934,3.473,2.317,2

Sum of the work: 1006 zJ. Energy above the relaxed shape: 968 zJ

**CC(=O)Cc1ccc(C2CCC2)cc1**

atom,x (pm),y (pm),z (pm),x0 (pm),y0 (pm),z0 (pm),Fx (nN),Fy (nN),Fz (nN),work (zJ)
C1,33.8,-157.6,382.4,30.9,-159.5,383.7,-1.642,-2.989,1.428,6
C2,-100.5,-214.1,329.9,-99.1,-211.2,327.9,3.621,1.544,-2.370,7
O3,-203.0,-205.8,388.5,-203.0,-204.4,389.9,-2.577,-0.003,2.216,2
C4,-96.8,-267.6,188.1,-94.7,-270.5,188.0,2.275,-3.262,0.555,7
C5,-48.9,-169.2,87.6,-49.9,-168.5,86.6,-2.293,2.730,-0.993,3
C6,-135.5,-59.0,56.9,-131.6,-59.0,57.2,3.907,-0.696,-1.809,7
C7,-94.6,38.4,-38.2,-90.6,37.9,-33.1,-0.899,-1.886,2.678,6
C8,29.0,31.8,-98.4,33.2,28.7,-97.5,3.177,-4.007,0.271,13
C9,76.1,130.2,-195.3,77.4,132.7,-195.5,0.287,1.201,-1.729,2
C10,-12.9,172.3,-316.0,-13.9,170.3,-315.0,-1.877,-2.856,-0.651,3
C11,29.0,314.4,-301.2,34.8,316.2,-300.8,4.086,1.168,0.029,13
C12,73.3,276.2,-155.3,76.0,282.6,-155.9,0.831,3.893,-0.290,14
C13,117.0,-79.6,-69.3,114.2,-80.7,-67.9,-6.306,0.357,3.013,11
C14,73.3,-179.1,23.2,73.4,-178.0,22.9,-1.095,4.252,-1.954,3
H15,110.1,-238.9,369.8,109.1,-234.9,374.5,-0.713,1.580,0.426,5
H16,60.5,-69.9,328.5,63.1,-72.9,325.9,0.504,0.886,-0.939,1
H17,14.4,-131.6,487.6,17.7,-131.4,487.7,0.752,-0.314,-0.577,1
H18,-192.9,-310.7,167.4,-194.5,-307.6,165.2,-1.003,0.233,-0.459,2
H19,-26.6,-356.6,186.6,-25.3,-354.8,188.1,-0.842,1.415,0.192,1
H20,-228.7,-53.4,106.0,-227.8,-50.0,106.2,-1.486,0.303,0.624,0
H21,-159.7,121.2,-55.3,-156.0,121.6,-54.0,-0.533,0.675,-0.435,-1
H22,176.0,105.5,-234.7,176.6,106.9,-233.2,-0.484,-0.044,0.479,0
H23,-118.5,161.5,-287.8,-118.9,161.0,-287.3,0.243,-0.246,-0.198,0
H24,4.4,118.1,-410.5,2.9,118.7,-409.2,-0.208,0.530,0.478,1
H25,-38.0,397.5,-313.6,-37.7,395.7,-315.9,-0.758,0.087,-0.146,0
H26,120.2,334.0,-364.2,122.0,335.0,-363.2,-1.266,-0.094,0.914,-1
H27,-7.9,306.8,-89.0,-5.1,303.1,-86.0,0.065,-0.833,0.322,2
H28,166.1,325.6,-119.0,168.2,325.0,-116.8,-0.830,-0.841,-0.167,-1
H29,208.3,-91.8,-115.8,210.3,-90.1,-116.6,2.756,0.045,-1.551,3
H30,133.2,-259.7,44.6,138.1,-262.2,44.1,2.305,-2.831,0.637,9

Sum of the work: 117 zJ. Energy above the relaxed shape: 117 zJ

**CC#C[C@H]1CC[C@H](CC(C)=O)C1=O**

atom,x (pm),y (pm),z (pm),x0 (pm),y0 (pm),z0 (pm),Fx (nN),Fy (nN),Fz (nN),work (zJ)
C1,-234.2,104.7,449.6,-234.2,104.7,449.6,-0.020,-0.047,-0.053,0
C2,-189.9,76.1,313.4,-189.9,76.1,313.4,0.029,-0.013,-0.061,0
C3,-152.8,51.1,201.4,-152.8,51.1,201.4,-0.068,0.085,0.037,0
C4,-107.5,23.9,66.0,-107.5,23.9,66.0,0.269,-0.028,-0.446,0
C5,-134.6,134.5,-36.9,-134.6,134.5,-36.9,0.344,0.754,-0.918,0
C6,-34.4,111.6,-155.3,-35.7,104.7,-150.1,-1.500,-7.924,5.526,43
C7,92.0,63.3,-76.7,92.0,63.3,-76.7,-0.160,0.971,-0.896,0
C8,189.3,-27.0,-150.2,189.3,-27.0,-150.2,-0.037,-0.002,0.034,0
C9,132.3,-164.0,-180.5,132.3,-164.0,-180.5,-0.013,0.021,-0.014,0
C10,219.8,-256.7,-260.4,219.8,-256.7,-260.4,-0.020,-0.005,-0.030,0
O11,22.4,-197.2,-141.4,22.4,-197.2,-141.4,-0.005,0.023,-0.003,0
C12,43.7,0.8,53.8,43.7,0.8,53.8,-0.412,0.166,-0.323,0
O13,114.3,-55.0,133.6,114.3,-55.0,133.6,0.082,0.010,-0.050,0
H14,-319.9,42.9,475.8,-319.9,42.9,475.8,0.003,0.004,0.005,0
H15,-154.6,84.2,520.8,-154.6,84.2,520.8,0.032,-0.006,0.022,0
H16,-263.1,209.0,459.8,-263.1,209.0,459.8,-0.005,0.035,0.002,0
H17,-151.6,-69.5,29.7,-151.6,-69.5,29.7,0.007,-0.003,0.007,0
H18,-238.3,135.6,-69.8,-238.3,135.6,-69.8,0.007,0.010,0.034,0
H19,-112.7,231.3,8.4,-112.7,231.3,8.4,-0.121,0.048,0.165,0
H20,-20.0,190.6,-215.1,-20.0,190.6,-215.1,0.846,4.542,-3.316,0
H21,-72.6,22.1,-210.7,-72.6,22.1,-210.7,0.500,1.470,0.117,0
H22,145.6,153.9,-46.2,145.6,153.9,-46.2,0.164,-0.091,0.133,0
H23,278.7,-42.5,-89.4,278.7,-42.5,-89.4,0.038,-0.025,0.015,0
H24,223.1,18.5,-243.6,223.1,18.5,-243.6,0.020,0.008,-0.024,0
H25,315.7,-269.6,-210.5,315.7,-269.6,-210.5,0.007,0.001,0.004,0
H26,239.9,-213.2,-358.5,239.9,-213.2,-358.5,-0.003,-0.009,0.029,0
H27,170.7,-352.8,-272.1,170.7,-352.8,-272.1,0.014,0.008,0.002,0

Sum of the work: 43 zJ. Energy above the relaxed shape: 40 zJ

**CC[C@H](N[S@@](C)=O)C(=O)O**

atom,x (pm),y (pm),z (pm),x0 (pm),y0 (pm),z0 (pm),Fx (nN),Fy (nN),Fz (nN),work (zJ)
C1,-154.4,-162.6,41.3,-156.0,-159.3,39.1,-2.165,1.525,-3.667,8
C2,-63.3,-134.1,-82.6,-73.8,-135.0,-86.5,-10.093,3.013,-0.750,53
C3,32.1,-27.9,-67.5,30.9,-26.6,-67.2,0.530,4.345,-0.631,2
N4,-34.1,107.1,-36.3,-33.3,103.5,-40.4,1.630,-4.459,2.297,4
S5,42.1,206.3,70.5,37.0,210.3,65.9,-9.814,3.348,0.345,31
C6,-6.9,124.7,224.0,1.0,122.8,217.4,26.792,-1.338,-4.608,122
O7,181.8,202.5,54.7,185.3,203.1,54.6,8.216,-1.314,-0.259,14
C8,127.0,-6.4,-187.0,125.3,-17.2,-188.1,-11.839,-14.195,-6.463,90
O9,106.5,-80.8,-292.4,111.0,-85.5,-285.9,1.618,5.080,6.063,11
O10,217.7,68.9,-173.3,223.9,71.8,-178.6,10.643,7.451,-1.906,49
H11,-230.6,-246.1,18.6,-230.2,-237.0,22.0,2.050,2.257,0.688,12
H12,-205.8,-65.3,63.2,-208.2,-69.0,69.9,0.251,-1.791,0.153,4
H13,-91.0,-187.7,119.7,-92.6,-191.9,121.7,1.234,-1.067,2.821,4
H14,-137.6,-114.8,-169.3,-137.9,-107.0,-170.1,1.942,0.425,1.850,1
H15,-25.9,-219.0,-114.6,-22.3,-225.9,-117.3,4.158,-6.509,-2.068,33
H16,93.8,-51.0,15.2,93.0,-50.4,19.5,1.446,-0.088,1.803,3
H17,-62.2,151.0,-118.2,-60.5,152.4,-124.7,-0.849,1.876,-2.483,9
H18,-92.6,119.2,230.2,-106.6,118.9,231.2,-24.050,-1.357,2.011,170
H19,48.2,180.0,295.3,48.4,179.7,297.1,0.100,0.985,1.730,1
H20,47.3,26.7,215.0,43.9,23.0,213.2,-1.364,0.853,0.709,0
H21,225.3,121.1,-94.3,221.6,119.4,-92.7,-0.438,0.961,2.368,2

Sum of the work: 623 zJ. Energy above the relaxed shape: 554 zJ

**C/C([SiH3])=C\CO**

atom,x (pm),y (pm),z (pm),x0 (pm),y0 (pm),z0 (pm),Fx (nN),Fy (nN),Fz (nN),work (zJ)
C1,152.6,-60.7,-23.3,151.8,-62.1,-30.8,-5.335,3.961,-10.220,38
C2,34.8,11.4,32.8,35.7,3.1,39.9,2.338,0.320,4.154,14
Si3,53.4,100.6,195.0,73.1,92.0,199.3,12.097,-5.464,-2.207,138
C4,-91.1,6.3,7.7,-91.7,-0.5,-2.9,-5.576,-4.826,-8.854,65
C5,-162.2,-74.9,-138.6,-144.6,-65.6,-127.0,4.837,8.978,3.312,104
O6,-226.3,39.5,-222.0,-218.0,26.8,-206.6,0.808,-5.346,2.489,56
H7,175.5,-140.8,31.9,190.1,-145.5,28.2,2.326,-4.386,3.184,21
H8,224.7,14.2,-49.1,234.1,8.7,-42.0,1.782,-0.163,0.770,12
H9,118.5,-97.7,-139.9,126.3,-100.0,-129.5,1.693,0.885,5.054,32
H10,-46.2,151.0,258.4,-50.7,151.4,253.2,-6.998,3.258,3.671,7
H11,138.6,-7.1,296.3,130.2,-1.8,298.2,-2.210,2.371,-2.002,14
H12,163.1,197.1,159.8,173.4,198.1,176.0,-0.703,0.323,0.733,2
H13,-170.8,45.4,59.8,-168.0,50.0,55.4,-2.100,1.979,2.190,-3
H14,-219.0,-151.0,-96.4,-216.2,-143.2,-100.2,-3.023,-1.321,-0.283,-9
H15,-64.9,-108.9,-169.5,-65.4,-112.5,-185.4,-0.519,-0.544,-2.265,19
H16,-163.0,111.0,-220.4,-160.3,101.0,-225.7,0.584,-0.027,0.276,0

Sum of the work: 510 zJ. Energy above the relaxed shape: 576 zJ